Reaction thermochemistry, calculated (isolated molecules, 298.15 K, ±0.7 kcal/mol)

reaction	type	ΔH (kcal/mol)	Gibbs energy of reaction (kcal/mol)	log10 K
CC(C)(C)CC(Cl)C=O + chlorine (ClCl) ⇌ CC(C)(C)CC(Cl)(Cl)C=O + hydrogen chloride (Cl)	chlorination of a saturated carbon	-24.4	-23.3	17.1
CC(C)C(C)C=O + chlorine (ClCl) ⇌ CC(C=O)C(C)CCl + hydrogen chloride (Cl)	chlorination of a saturated carbon	-28.9	-28.0	20.5
CC(C)C(C=O)CB(O)O + hydrogen cyanide (C#N) ⇌ CC(C)C(CB(O)O)C(O)C#N	addition of hydrogen cyanide to the carbonyl group	-10.2	1.0	-0.8
CC(C)C(C=O)Cc1ccc(N)cc1 + methanol (CO) ⇌ COC(O)C(Cc1ccc(N)cc1)C(C)C	addition of methanol to the carbonyl group	-10.0	3.2	-2.3